Geometry of O=[N+]([O-])c1cnc(Cl)nc1, C4H2ClN3O2 (calculated, gas phase, Å, at the energy minimum)

12
O=[N+]([O-])c1cnc(Cl)nc1
H 1.283 -1.648 0.638
C -0.593 0.955 -0.408
C 0.531 0.162 -0.251
O 1.818 1.582 -1.504
H -0.555 1.871 -0.979
N 1.799 0.545 -0.860
Cl -3.238 -0.985 1.538
C -1.745 -0.529 0.832
N -0.728 -1.357 1.044
C 0.430 -1.002 0.491
N -1.753 0.607 0.142
O 2.750 -0.201 -0.684

Rotational constants (GHz): 4.170, 0.603, 0.527